**Conformers, computed (gas phase, atoms numbered as in the SMILES, hydrogens last, from a machine-learned potential, ±0.004 eV)**

CC[C@H]1NC[C@H](C(=O)[C@H]([C@@H]2CCCN2)S(N)(=O)=O)c2scnc21:

conformer,shape,ΔE (eV)
1,C1-C2-C3-N4 171°; C5-C6-C7-O8 -111°; C6-C7-C9-C10 -134°; C7-C9-C10-C11 60°; C7-C9-S15-N16 66°; hydrogen bond N14-H···O8 2.17 Å; hydrogen bond N16-H···N14 2.16 Å,0.000
2,C1-C2-C3-N4 65°; C5-C6-C7-O8 -74°; C6-C7-C9-C10 -154°; C7-C9-C10-C11 60°; C7-C9-S15-N16 59°; hydrogen bond N14-H···O8 2.18 Å; hydrogen bond N16-H···N14 2.26 Å,0.020
3,C1-C2-C3-N4 65°; C5-C6-C7-O8 -57°; C6-C7-C9-C10 69°; C7-C9-C10-C11 178°; C7-C9-S15-N16 -155°,0.145
4,C1-C2-C3-N4 62°; C5-C6-C7-O8 -81°; C6-C7-C9-C10 -147°; C7-C9-C10-C11 172°; C7-C9-S15-N16 -157°,0.179

CC[C@H]1NC[C@@H](C(=O)[C@H]([C@@H]2CCCN2)S(N)(=O)=O)c2scnc21:

conformer,shape,ΔE (eV)
1,C1-C2-C3-N4 62°; C5-C6-C7-O8 -61°; C6-C7-C9-C10 -137°; C7-C9-C10-C11 169°; C7-C9-S15-N16 -145°; hydrogen bond N4-H···N14 2.28 Å,0.000
2,C1-C2-C3-N4 59°; C5-C6-C7-O8 -62°; C6-C7-C9-C10 -136°; C7-C9-C10-C11 172°; C7-C9-S15-N16 -149°; hydrogen bond N4-H···N14 2.26 Å,0.008
3,C1-C2-C3-N4 -63°; C5-C6-C7-O8 6°; C6-C7-C9-C10 -133°; C7-C9-C10-C11 -178°; C7-C9-S15-N16 -159°,0.145
4,C1-C2-C3-N4 61°; C5-C6-C7-O8 -169°; C6-C7-C9-C10 -147°; C7-C9-C10-C11 164°; C7-C9-S15-N16 58°,0.194
5,C1-C2-C3-N4 -62°; C5-C6-C7-O8 -108°; C6-C7-C9-C10 -102°; C7-C9-C10-C11 -66°; C7-C9-S15-N16 66°; hydrogen bond N14-H···O17 2.15 Å; hydrogen bond N16-H···O8 2.27 Å,0.200

C#CC/C(O)=C/N(C)C:

conformer,shape,ΔE (eV)
1,C2-C3-C4-O5 180°; C3-C4-O5-H13 180°; C4-C6-N7-C8 -118°,0.000
2,C2-C3-C4-O5 -66°; C3-C4-O5-H13 180°; C4-C6-N7-C8 -120°,0.049
3,C2-C3-C4-O5 -52°; C3-C4-O5-H13 35°; C4-C6-N7-C8 150°,0.225
4,C2-C3-C4-O5 -51°; C3-C4-O5-H13 32°; C4-C6-N7-C8 -159°,0.240

FC(F)(F)O/C=C\CCl:

conformer,shape,ΔE (eV)
1,F1-C2-O5-C6 -60°; C2-O5-C6-C7 175°; C6-C7-C8-Cl9 -121°,0.000
2,F1-C2-O5-C6 -58°; C2-O5-C6-C7 -2°; C6-C7-C8-Cl9 -123°,0.240

CSCC(=O)/C=C/CC(N)=O:

conformer,shape,ΔE (eV)
1,C1-S2-C3-C4 -66°; S2-C3-C4-O5 101°; C3-C4-C6-C7 -7°; C6-C7-C8-C9 -110°; C7-C8-C9-N10 12°,0.000
2,C1-S2-C3-C4 68°; S2-C3-C4-O5 -95°; C3-C4-C6-C7 2°; C6-C7-C8-C9 -130°; C7-C8-C9-N10 145°,0.051
3,C1-S2-C3-C4 64°; S2-C3-C4-O5 -105°; C3-C4-C6-C7 -177°; C6-C7-C8-C9 -122°; C7-C8-C9-N10 109°,0.067
4,C1-S2-C3-C4 -65°; S2-C3-C4-O5 104°; C3-C4-C6-C7 179°; C6-C7-C8-C9 130°; C7-C8-C9-N10 -130°,0.068
5,C1-S2-C3-C4 -65°; S2-C3-C4-O5 105°; C3-C4-C6-C7 -177°; C6-C7-C8-C9 -124°; C7-C8-C9-N10 112°,0.074